Relaxed molecules: calculated positions (Å); atoms in the order of the SMILES, hydrogens last

atom  x (Å)   y (Å)   z (Å)
C1    -3.056  2.343   -2.118
C2    -2.786  1.405   -0.980
O3    -3.601  1.135   -0.128
C4    -1.413  0.782   -0.926
O5    -0.612  1.127   -1.929
C6    -1.059  -0.055  0.078
C7    0.268   -0.637  0.108
O8    1.101   -0.396  -0.773
C9    0.604   -1.576  1.239
C10   2.073   -1.944  1.267
C11   2.928   -0.755  1.605
O12   2.527   0.283   2.063
O13   4.230   -0.991  1.364
H14   -4.068  2.726   -2.031
H15   -2.924  1.823   -3.065
H16   -2.335  3.159   -2.107
H17   0.241   0.655   -1.763
H18   -1.779  -0.267  0.852
H19   0.301   -1.107  2.176
H20   -0.013  -2.469  1.118
H21   2.404   -2.342  0.310
H22   2.265   -2.708  2.020
H23   4.704   -0.192  1.623

SMILES: CC(=O)/C(O)=C/C(=O)CCC(=O)O


atom  x (Å)   y (Å)   z (Å)
C1    3.449   -1.310  -1.668
C2    3.232   -0.012  -1.883
C3    2.491   0.905   -0.961
S4    1.048   1.651   -1.812
C5    0.138   0.188   -2.164
C6    -1.151  0.014   -1.851
C7    -2.020  0.957   -1.075
C8    -2.406  0.342   0.249
C9    -3.595  -0.369  0.395
C10   -3.920  -0.971  1.606
C11   -3.055  -0.867  2.688
C12   -1.865  -0.157  2.553
C13   -1.542  0.442   1.342
C14   2.068   0.276   0.335
C15   2.958   0.274   1.494
O16   1.855   1.186   1.413
H17   3.989   -1.906  -2.389
H18   3.103   -1.809  -0.773
H19   3.588   0.448   -2.797
H20   3.109   1.775   -0.730
H21   0.676   -0.584  -2.699
H22   -1.612  -0.920  -2.155
H23   -1.492  1.894   -0.908
H24   -2.921  1.178   -1.650
H25   -4.274  -0.447  -0.445
H26   -4.848  -1.515  1.705
H27   -3.306  -1.332  3.632
H28   -1.189  -0.062  3.392
H29   -0.614  0.995   1.246
H30   1.313   -0.500  0.260
H31   3.934   0.734   1.407
H32   2.858   -0.498  2.245

SMILES: C=C[C@@H](S/C=C\Cc1ccccc1)[C@H]1CO1


atom  x (Å)   y (Å)   z (Å)
N1    -0.745  -1.838  2.205
C2    -1.834  -1.477  1.304
C3    -1.285  -0.966  -0.018
N4    -0.416  0.192   0.141
C5    -0.940  1.430   0.199
O6    -0.302  2.468   0.310
C7    1.032   0.004   0.182
C8    1.666   -0.037  -1.203
C9    1.495   1.258   -1.983
O10   2.030   2.371   -1.303
H11   -1.109  -2.321  3.015
H12   -0.293  -1.002  2.552
H13   -2.513  -0.723  1.718
H14   -2.425  -2.372  1.103
H15   -2.112  -0.705  -0.680
H16   -0.703  -1.749  -0.502
H17   -2.038  1.432   0.137
H18   1.227   -0.924  0.715
H19   1.453   0.828   0.755
H20   2.732   -0.235  -1.075
H21   1.246   -0.866  -1.781
H22   0.438   1.420   -2.218
H23   2.027   1.178   -2.931
H24   1.372   2.634   -0.645

SMILES: NCCN(C=O)CCCO


atom  x (Å)   y (Å)   z (Å)
N1    2.255   2.779   2.119
C2    1.666   1.884   1.678
C3    0.955   0.766   1.142
C4    -0.171  0.922   0.436
C5    -0.931  -0.178  -0.185
C6    -0.374  -1.571  -0.323
C7    -0.483  -0.696  -1.526
Cl8   -1.687  -1.057  -2.742
H9    1.373   -0.210  1.345
H10   -0.556  1.923   0.283
H11   -2.005  -0.113  -0.078
H12   0.619   -1.784  0.044
H13   -1.080  -2.383  -0.243
H14   0.419   -0.283  -1.950

SMILES: N#C/C=C/[C@@H]1C[C@H]1Cl


atom  x (Å)   y (Å)   z (Å)
C1    -1.881  -1.590  -0.999
Si2   -1.344  0.195   -1.112
C3    -2.260  1.052   -2.495
C4    -1.675  1.060   0.507
C5    0.479   0.268   -1.519
C6    1.451   -0.214  -0.747
O7    1.164   -0.838  0.447
C8    2.271   -1.177  1.205
O9    2.947   -0.036  1.733
C10   2.413   0.522   2.836
F11   3.206   1.505   3.216
F12   2.312   -0.354  3.842
F13   1.194   1.015   2.631
H14   -2.949  -1.667  -0.786
H15   -1.339  -2.097  -0.201
H16   -1.683  -2.120  -1.931
H17   -1.966  2.100   -2.572
H18   -3.337  1.020   -2.324
H19   -2.061  0.577   -3.458
H20   -2.740  1.042   0.747
H21   -1.135  0.573   1.319
H22   -1.354  2.101   0.471
H23   0.822   0.717   -2.444
H24   2.509   -0.162  -0.982
H25   3.032   -1.673  0.607
H26   1.923   -1.816  2.011

SMILES: C[Si](C)(C)/C=C\OCOC(F)(F)F


atom  x (Å)   y (Å)   z (Å)
C1    -0.404  -0.064  1.796
C2    0.497   0.395   0.686
C3    0.203   0.325   -0.589
C4    -0.094  0.260   -1.862
O5    0.190   -0.791  -2.699
H6    -0.637  0.766   2.464
H7    -1.334  -0.466  1.402
H8    0.085   -0.832  2.395
H9    1.453   0.820   0.977
H10   -0.603  1.056   -2.382
H11   0.641   -1.468  -2.188

SMILES: CC=C=CO


atom  x (Å)   y (Å)   z (Å)
C1    -2.578  -0.238  -0.309
C2    -1.692  0.933   -0.620
O3    -1.793  1.584   -1.635
C4    -0.651  1.326   0.416
N5    -0.209  0.194   1.217
O6    0.553   -0.655  0.332
C7    1.889   -0.432  0.378
C8    2.601   -1.317  -0.596
O9    2.395   0.370   1.118
H10   -1.982  -1.150  -0.308
H11   -2.999  -0.140  0.691
H12   -3.363  -0.303  -1.056
H13   0.163   1.851   -0.090
H14   -1.130  2.020   1.112
H15   0.493   0.533   1.874
H16   2.242   -2.338  -0.508
H17   2.391   -0.972  -1.607
H18   3.667   -1.267  -0.407

SMILES: CC(=O)CNOC(C)=O


atom  x (Å)   y (Å)   z (Å)
C1    -1.490  0.764   1.913
O2    -1.361  -0.375  1.058
C3    -0.385  -0.270  0.175
N4    0.430   0.693   0.032
C5    1.253   0.326   -1.125
C6    0.874   -1.138  -1.415
O7    -0.322  -1.345  -0.636
H8    -2.329  0.543   2.563
H9    -1.681  1.657   1.324
H10   -0.580  0.905   2.490
H11   2.310   0.438   -0.894
H12   1.018   0.984   -1.962
H13   0.637   -1.339  -2.457
H14   1.626   -1.843  -1.067

SMILES: COC1=NCCO1